Proton affinities (calculated, isolated molecules, 298.15 K, machine-learned potential, ±2 kJ/mol)

**NS(=O)(=O)CC1CCC1**

ion formed: atom, proton affinity (kJ/mol)
NS(=O)(=[OH+])CC1CCC1: O, 806.1

**C=Cc1ccc2ccc(C(C)=O)cc2n1**

C=Cc1ccc2ccc(C(C)=O)cc2[nH+]1: N, 953.8
C=Cc1ccc2ccc(C(C)=[OH+])cc2n1: O, 870.0